Calculated conformers (isolated molecules, atoms numbered as in the SMILES, hydrogens last, from a machine-learned potential, ±0.4 kJ/mol)

CC#C[C@@H]1CC[C@@H](Br)C1=O:

conformer	shape	relative energy (kJ/mol)
1	differs in other angles	0.0
2	differs in other angles	3.4

CC(C)CN(C)COC(=O)c1coc([C@@H](C)C[Si](C)(C)C)n1:

conformer	shape	relative energy (kJ/mol)
1	C1-C2-C4-N5 -57°; C2-C4-N5-C6 -69°; C4-N5-C7-O8 64°; N5-C7-O8-C9 -170°; C7-O8-C9-O10 -4°	0.0
2	C1-C2-C4-N5 -178°; C2-C4-N5-C6 -164°; C4-N5-C7-O8 68°; N5-C7-O8-C9 -103°; C7-O8-C9-O10 -7°	3.3
3	C1-C2-C4-N5 -178°; C2-C4-N5-C6 173°; C4-N5-C7-O8 -62°; N5-C7-O8-C9 -180°; C7-O8-C9-O10 0°	4.0
4	C1-C2-C4-N5 179°; C2-C4-N5-C6 83°; C4-N5-C7-O8 81°; N5-C7-O8-C9 -131°; C7-O8-C9-O10 -7°	12.6
5	C1-C2-C4-N5 -177°; C2-C4-N5-C6 -83°; C4-N5-C7-O8 -78°; N5-C7-O8-C9 157°; C7-O8-C9-O10 7°	22.3